## Electron affinities of radicals, calculated (isolated molecules, 298.15 K, ±0.5 kcal/mol)

radical,anion,electron affinity (kcal/mol)
CC(=O)NC1CCCC(C[NH])N1,CC(=O)NC1CCCC(C[NH-])N1,27.7
CC(=O)NC1CCCC(CN)[N]1,CC(=O)NC1CCCC(CN)[N-]1,37.1
[CH2]C(=O)NC1CCCC(CN)N1,[CH2-]C(=O)NC1CCCC(CN)N1,41.5
[O]c1cccc(S(=O)(=O)NCF)c1,O=S(=O)(NCF)c1cccc([O-])c1,67.4
O=S(=O)([N]CF)c1cccc(O)c1,O=S(=O)([N-]CF)c1cccc(O)c1,85.2